**Geometry, calculated (isolated molecules, Å, at the energy minimum)**

14
C4H8FN
N 1.448 0.426 -1.010
H -0.121 1.373 0.059
C 0.056 0.510 -0.585
H -2.066 0.082 1.157
H 3.396 0.873 -0.516
F 2.122 1.532 0.894
H 0.252 -0.869 1.040
H -0.547 0.625 -1.484
C -1.832 -0.751 0.495
H -2.124 -1.671 0.998
H -2.447 -0.650 -0.400
C 2.341 0.903 -0.285
H -0.123 -1.619 -0.500
C -0.354 -0.765 0.138

Structure: CCC/N=C\F

40
C13H18BrN5O3
H -0.303 3.635 -1.055
H -1.210 -2.732 -2.070
N -2.106 -5.001 -2.366
H -2.667 0.191 -0.007
H -1.255 3.685 0.439
C -2.583 1.275 0.022
H 2.966 2.885 0.077
C 3.523 0.363 0.618
O 2.043 2.626 1.913
N -2.526 -6.158 -2.113
H 1.500 -1.571 1.412
H 2.133 -0.478 -0.668
C -1.208 3.274 -0.572
N -1.314 -3.138 -1.156
H 1.365 3.588 0.281
H -2.064 3.636 -1.137
H 1.373 1.619 -1.224
H -2.694 1.602 1.058
O -2.496 -6.346 -0.759
H -3.392 1.704 -0.564
C -1.793 -4.417 -1.152
H 2.811 2.088 2.125
C -1.238 1.756 -0.492
C 1.360 1.472 -0.142
H -0.592 -0.805 -1.230
C 1.974 2.714 0.499
N -2.019 -5.210 -0.144
Br -1.105 1.162 -2.405
C -0.084 1.203 0.352
C 4.658 0.540 0.988
C -0.139 -0.277 0.783
H 5.666 0.674 1.296
H 1.412 -0.009 2.248
C -0.917 -2.429 -0.017
N -0.445 -1.187 -0.311
C 2.135 0.166 0.214
H -0.874 -0.440 1.571
C 1.278 -0.513 1.291
O -0.989 -2.894 1.096
H -0.183 1.746 1.300

Structure: C#C[C@H]1C[C@H](NC(=O)Nc2nnon2)[C@H](C(C)(C)Br)[C@H]1CO

40
C13H18BrN5O3
H -2.048 0.011 -1.744
H -1.987 2.459 0.009
C -1.396 -1.851 -0.311
C 2.101 1.429 -0.840
N 3.878 -1.663 -3.790
C -2.273 0.460 -0.775
H 1.827 1.242 1.971
C -0.147 1.361 0.038
H 0.669 0.078 -1.457
C 3.051 -0.247 -2.445
H -2.328 -2.292 -0.671
C 0.363 -0.372 1.982
H 1.907 0.174 3.380
H 0.357 -1.682 3.694
H -0.963 -2.539 0.415
H -1.042 -0.604 3.576
H -5.943 1.046 -0.523
C -0.639 0.306 1.046
N 4.164 -0.598 -3.192
C -3.711 0.683 -0.693
O 2.440 2.355 -0.126
H 0.591 1.347 3.235
N 3.075 0.878 -1.689
H -1.292 2.250 -1.598
H 3.961 1.351 -1.626
C -0.357 -1.235 3.006
H -2.544 -0.715 1.042
H 0.343 -1.997 -1.192
O -0.541 -1.708 -1.435
C -1.744 -0.512 0.327
C -4.898 0.876 -0.596
O 2.597 -2.029 -3.460
H -1.204 0.923 1.759
Br 1.642 -1.588 1.047
C -1.456 1.762 -0.640
C 1.236 0.663 2.677
N 2.083 -1.103 -2.585
N 0.861 0.904 -0.904
H -0.933 -2.031 2.540
H 0.301 2.208 0.548

Structure: C#C[C@H]1C[C@H](NC(=O)Nc2nnon2)[C@H](C(C)(C)Br)[C@@H]1CO